Electron affinities of radicals (computed, isolated molecules, 298.15 K, ±0.5 kcal/mol):

radical: anion; electron affinity (kcal/mol)
O=C(Cl)[CH]C(=O)C1CC1: O=C(Cl)[CH-]C(=O)C1CC1; 80.7
O=C(Cl)CC(=O)[C]1CC1: O=C(Cl)CC(=O)[C-]1CC1; 51.9
O=C(Cl)[CH]C(=O)c1cccs1: O=C(Cl)[CH-]C(=O)c1cccs1; 83.8
[O]C(=O)CC(=O)C1CC1: O=C([O-])CC(=O)C1CC1; 87.7
O=C(O)[CH]C(=O)C1CC1: O=C(O)[CH-]C(=O)C1CC1; 74.3
[O]C(=O)CC(=O)CC(=O)CCl: O=C([O-])CC(=O)CC(=O)CCl; 100.6
O=C(O)[CH]C(=O)CC(=O)CCl: O=C(O)[CH-]C(=O)CC(=O)CCl; 76.7
O=C(O)CC(=O)[CH]C(=O)CCl: O=C(O)CC(=O)[CH-]C(=O)CCl; 77.6
O=C(O)CC(=O)CC(=O)[CH]Cl: O=C(O)CC(=O)CC(=O)[CH-]Cl; 59.9
[O]C(=O)CC(=O)Cl: O=C([O-])CC(=O)Cl; 95.7
O=C(O)[CH]C(=O)Cl: O=C(O)[CH-]C(=O)Cl; 87.7
[O]C(=O)CC(=O)O: O=C([O-])CC(=O)O; 105.8
O=C(O)[CH]C(=O)O: O=C(O)[CH-]C(=O)O; 74.7